Bond lengths and angles (computed, isolated molecules, atoms numbered as in the SMILES, hydrogens last)

CS(=O)(=O)OCCc1ccco1

bond: length (Å)
C1-S2: 1.759
S2=O3: 1.418
S2=O4: 1.425
S2-O5: 1.582
O5-C6: 1.444
C6-C7: 1.517
C7-C8: 1.484
C8:C9: 1.356
C9:C10: 1.434
C10:C11: 1.354
C11:O12: 1.363
O12:C8: 1.366

angle: value (degrees)
C1-S2-O3: 109.0
C1-S2-O4: 108.5
C1-S2-O5: 102.2
O3-S2-O4: 121.3
O3-S2-O5: 105.1
O4-S2-O5: 109.0
S2-O5-C6: 118.4
O5-C6-C7: 107.7
C6-C7-C8: 112.5
C7-C8-C9: 133.7
C7-C8-O12: 116.3
C9-C8-O12: 110.0
C8-C9-C10: 106.5
C9-C10-C11: 106.0

Cc1ccc([C@H](C)OS(C)(=O)=O)cc1

bond: length (Å)
C1-C2: 1.502
C2:C3: 1.393
C3:C4: 1.392
C4:C5: 1.391
C5-C6: 1.504
C6-C7: 1.511
C6-O8: 1.465
O8-S9: 1.582
S9-C10: 1.759
S9=O11: 1.419
S9=O12: 1.427
C5:C13: 1.395
C13:C14: 1.388
C14:C2: 1.397

angle: value (degrees)
C1-C2-C3: 121.0
C1-C2-C14: 120.8
C3-C2-C14: 118.2
C2-C3-C4: 120.9
C3-C4-C5: 120.6
C4-C5-C6: 120.0
C4-C5-C13: 118.8
C6-C5-C13: 121.1
C5-C6-C7: 114.2
C5-C6-O8: 110.4
C7-C6-O8: 105.0
C6-O8-S9: 119.0
O8-S9-C10: 103.1
O8-S9-O11: 105.5